Calculated enthalpies of homolysis (isolated molecules, 298.15 K, ±2 kJ/mol):

SCCc1ccccc1:

bond	radicals formed	enthalpy of homolysis (kJ/mol)
C-C	[CH2]S + benzyl radical, [CH2]c1ccccc1	301.4
C-S	sulfanyl radical, [SH] + [CH2]Cc1ccccc1	317.4
S-H	[S]CCc1ccccc1 + hydrogen atom, [H]	366.6
C-H	SC[CH]c1ccccc1 + hydrogen atom, [H]	367.8
C-H	S[CH]Cc1ccccc1 + hydrogen atom, [H]	393.2
C-C	[CH2]CS + phenyl radical, [c]1ccccc1	428.9
C-H	SCCc1[c]cccc1 + hydrogen atom, [H]	470.2
C-H	SCCc1c[c]ccc1 + hydrogen atom, [H]	471.0
C-H	SCCc1cc[c]cc1 + hydrogen atom, [H]	472.5

[N-]=[N+]=NC(=O)CCBr:

bond	radicals formed	enthalpy of homolysis (kJ/mol)
C-Br	[CH2]CC(=O)N=[N+]=[N-] + bromine atom, [Br]	293.0
C-N	[N]=[N+]=[N-] + O=[C]CCBr	328.0
C-C	[CH2]C(=O)N=[N+]=[N-] + [CH2]Br	353.3
C-C	[N-]=[N+]=N[C]=O + [CH2]CBr	364.1
C-H	[N-]=[N+]=NC(=O)[CH]CBr + hydrogen atom, [H]	386.5
C-H	[N-]=[N+]=NC(=O)C[CH]Br + hydrogen atom, [H]	415.0

[N-]=[N+]=NC(=O)CC[N+](=O)[O-]:

bond	radicals formed	enthalpy of homolysis (kJ/mol)
C-N	[CH2]CC(=O)N=[N+]=[N-] + O=[N+][O-]	255.6
C-N	[N]=[N+]=[N-] + O=[C]CC[N+](=O)[O-]	333.8
C-C	[CH2]C(=O)N=[N+]=[N-] + [CH2][N+](=O)[O-]	358.0
C-C	[N-]=[N+]=N[C]=O + [CH2]C[N+](=O)[O-]	379.5
C-H	[N-]=[N+]=NC(=O)[CH]C[N+](=O)[O-] + hydrogen atom, [H]	402.3
C-H	[N-]=[N+]=NC(=O)C[CH][N+](=O)[O-] + hydrogen atom, [H]	414.1